# Bond strengths of CC(=O)NCNS(=O)(=O)CC1CC1 (calculated, isolated molecules, 298.15 K, machine-learned potential, ±0.6 kcal/mol)

bond: radicals formed | bond dissociation enthalpy (kcal/mol)
C-S: CC(=O)NCN[S](=O)=O + [CH2]C1CC1 | 73.7
N-S: CC(=O)NC[NH] + O=[S](=O)CC1CC1 | 78.0
C-N: [CH2]NC(C)=O + [NH]S(=O)(=O)CC1CC1 | 87.5
C-C: [CH3] + O=[C]NCNS(=O)(=O)CC1CC1 | 90.3
C-H: CC(=O)N[CH]NS(=O)(=O)CC1CC1 + [H] | 96.5
C-N: CC([NH])=O + [CH2]NS(=O)(=O)CC1CC1 | 96.9
C-H: CC(=O)NCNS(=O)(=O)[CH]C1CC1 + [H] | 98.3
C-H: [CH2]C(=O)NCNS(=O)(=O)CC1CC1 + [H] | 98.7
C-N: C[C]=O + [NH]CNS(=O)(=O)CC1CC1 | 100.6
C-C: [CH2]S(=O)(=O)NCNC(C)=O + [CH]1CC1 | 102.4
N-H: CC(=O)NC[N]S(=O)(=O)CC1CC1 + [H] | 105.7
C-H: CC(=O)NCNS(=O)(=O)C[C]1CC1 + [H] | 107.8
C-H: CC(=O)NCNS(=O)(=O)CC1[CH]C1 + [H] | 109.2
N-H: CC(=O)[N]CNS(=O)(=O)CC1CC1 + [H] | 110.1